Tautomeric equilibria (computed, isolated molecules, 298.15 K, from a machine-learned potential, ±1.7 kJ/mol)

tautomer A: tautomer B; ΔH (A to B) (kJ/mol); ΔG (A to B) (kJ/mol)
C=Cc1cc(S)on1: C=CC1=NOC(=S)C1; 21.5; 26.2
C=Cc1cc(S)on1: C=Cc1cc(=S)o[nH]1; 39.1; 44.2
CC(=O)Cc1ccno1: CC(O)=Cc1ccno1; 8.5; 13.1
CC(=O)Cc1ccno1: C=C(O)Cc1ccno1; 46.8; 49.4
CC(=O)Cc1ccno1: CC(=O)C=C1C=CNO1; 83.8; 85.6
CC(=O)Cc1ccno1: C=C(O)C=C1C=CNO1; 147.8; 151.9
CC(=O)Cc1ccon1: C=C(O)Cc1ccon1; 45.6; 49.5
CC(=O)Cc1ccon1: CC(=O)C=C1C=CON1; 62.6; 64.7
CC(=O)Cc1ccon1: C=C(O)C=C1C=CON1; 143.9; 148.1
CC(=O)Cc1ccon1: CC(O)=Cc1ccon1; 2.7; 7.8
CC(=O)Oc1ccno1: C=C(O)Oc1ccno1; 110.5; 111.3
CC(=O)Oc1ccon1: C=C(O)Oc1ccon1; 94.9; 98.6
CC(=O)c1cc(O)on1: CC(=O)C1=NOC(=O)C1; -20.8; -21.3
CC(=O)c1cc(O)on1: C=C(O)c1cc(=O)o[nH]1; 46.8; 50.6
CC(=O)c1cc(O)on1: C=C(O)C1=NOC(=O)C1; 13.3; 17.4
CC(=O)c1cc(O)on1: C=C(O)c1cc(O)on1; 38.8; 42.6
CC(=O)c1cc(S)on1: C=C(O)c1cc(=S)o[nH]1; 88.1; 96.0
CC(=O)c1cc(S)on1: CC(=O)c1cc(=S)o[nH]1; 44.7; 49.9
CC(=O)c1cc(S)on1: CC(=O)C1=NOC(=S)C1; 29.4; 33.1
CC(=O)c1ccon1: C=C(O)c1ccon1; 40.1; 44.1
CC(C)c1cc(O)no1: CC(C)c1cc(=O)[nH]o1; 14.6; 14.9
CN(C)c1cc(S)no1: CN(C)c1cc(=S)[nH]o1; 29.5; 30.5
COc1cc(O)on1: COc1cc(=O)o[nH]1; -2.4; -2.0
COc1cc(O)on1: COC1=NOC(=O)C1; -31.2; -31.4
CP(C)c1cc(S)no1: CP(C)c1cc(=S)[nH]o1; 41.2; 42.4